Enthalpies of homolysis, computed (isolated molecules, 298.15 K, ±0.6 kcal/mol)

N#Cc1cccc(S(=O)(=O)NCC(N)=O)c1

bond,radicals formed,enthalpy of homolysis (kcal/mol)
C-C,[C]#N + NC(=O)CNS(=O)(=O)c1c[c]ccc1,133.1
C-H,N#Cc1[c]c(S(=O)(=O)NCC(N)=O)ccc1 + [H],115.4
C-H,N#Cc1cc[c]c(S(=O)(=O)NCC(N)=O)c1 + [H],115.2
C-H,N#Cc1[c]ccc(S(=O)(=O)NCC(N)=O)c1 + [H],114.9
C-H,N#Cc1c[c]cc(S(=O)(=O)NCC(N)=O)c1 + [H],113.9
N-H,N#Cc1cccc(S(=O)(=O)NCC([NH])=O)c1 + [H],113.8
N-H,N#Cc1cccc(S(=O)(=O)[N]CC(N)=O)c1 + [H],103.6
C-N,N#Cc1cccc(S(=O)(=O)NC[C]=O)c1 + [NH2],101.8
C-N,N#Cc1cccc(S([NH])(=O)=O)c1 + [CH2]C(N)=O,88.4
C-H,N#Cc1cccc(S(=O)(=O)N[CH]C(N)=O)c1 + [H],87.3
C-S,N#Cc1c[c]ccc1 + NC(=O)CN[S](=O)=O,85.2
C-C,[CH2]NS(=O)(=O)c1cccc(C#N)c1 + N[C]=O,84.4
N-S,N#Cc1cccc([S](=O)=O)c1 + [NH]CC(N)=O,74.7

N#Cc1cccc(S(=O)(=O)NCC=O)c1

bond,radicals formed,enthalpy of homolysis (kcal/mol)
C-C,[C]#N + O=CCNS(=O)(=O)c1c[c]ccc1,132.4
C-H,N#Cc1[c]c(S(=O)(=O)NCC=O)ccc1 + [H],115.8
C-H,N#Cc1cc[c]c(S(=O)(=O)NCC=O)c1 + [H],115.0
C-H,N#Cc1[c]ccc(S(=O)(=O)NCC=O)c1 + [H],115.0
C-H,N#Cc1c[c]cc(S(=O)(=O)NCC=O)c1 + [H],114.0
N-H,N#Cc1cccc(S(=O)(=O)[N]CC=O)c1 + [H],105.1
C-H,N#Cc1cccc(S(=O)(=O)NC[C]=O)c1 + [H],90.7
C-S,N#Cc1c[c]ccc1 + O=CCN[S](=O)=O,84.5
C-N,N#Cc1cccc(S([NH])(=O)=O)c1 + [CH2]C=O,83.0
C-H,N#Cc1cccc(S(=O)(=O)N[CH]C=O)c1 + [H],81.7
C-C,[CH2]NS(=O)(=O)c1cccc(C#N)c1 + [CH]=O,78.9
N-S,N#Cc1cccc([S](=O)=O)c1 + [NH]CC=O,75.3

N#Cc1cccc(S(=O)(=O)NCCN)c1

bond,radicals formed,enthalpy of homolysis (kcal/mol)
C-C,[C]#N + NCCNS(=O)(=O)c1c[c]ccc1,132.6
C-H,N#Cc1[c]c(S(=O)(=O)NCCN)ccc1 + [H],115.8
C-H,N#Cc1[c]ccc(S(=O)(=O)NCCN)c1 + [H],114.9
C-H,N#Cc1cc[c]c(S(=O)(=O)NCCN)c1 + [H],114.8
C-H,N#Cc1c[c]cc(S(=O)(=O)NCCN)c1 + [H],113.7
N-H,N#Cc1cccc(S(=O)(=O)[N]CCN)c1 + [H],104.2
N-H,N#Cc1cccc(S(=O)(=O)NCC[NH])c1 + [H],100.8
C-H,N#Cc1cccc(S(=O)(=O)N[CH]CN)c1 + [H],94.3
C-N,N#Cc1cccc(S([NH])(=O)=O)c1 + [CH2]CN,93.5
C-H,N#Cc1cccc(S(=O)(=O)NC[CH]N)c1 + [H],92.3
C-N,[CH2]CNS(=O)(=O)c1cccc(C#N)c1 + [NH2],88.9
C-S,N#Cc1c[c]ccc1 + NCCN[S](=O)=O,84.1
C-C,[CH2]NS(=O)(=O)c1cccc(C#N)c1 + [CH2]N,81.0
N-S,N#Cc1cccc([S](=O)=O)c1 + [NH]CCN,77.0

N#Cc1cccc(S(=O)(=O)NCCl)c1

bond,radicals formed,enthalpy of homolysis (kcal/mol)
C-C,[C]#N + O=S(=O)(NCCl)c1c[c]ccc1,132.3
C-H,N#Cc1[c]c(S(=O)(=O)NCCl)ccc1 + [H],116.0
C-H,N#Cc1[c]ccc(S(=O)(=O)NCCl)c1 + [H],115.0
C-H,N#Cc1cc[c]c(S(=O)(=O)NCCl)c1 + [H],114.7
C-H,N#Cc1c[c]cc(S(=O)(=O)NCCl)c1 + [H],114.0
N-H,N#Cc1cccc(S(=O)(=O)[N]CCl)c1 + [H],105.7
C-H,N#Cc1cccc(S(=O)(=O)N[CH]Cl)c1 + [H],96.3
C-N,N#Cc1cccc(S([NH])(=O)=O)c1 + [CH2]Cl,89.1
C-S,N#Cc1c[c]ccc1 + O=[S](=O)NCCl,84.5
C-Cl,[CH2]NS(=O)(=O)c1cccc(C#N)c1 + [Cl],80.4
N-S,N#Cc1cccc([S](=O)=O)c1 + [NH]CCl,74.8

N#Cc1cccc(S(=O)(=O)NCF)c1

bond,radicals formed,enthalpy of homolysis (kcal/mol)
C-C,[C]#N + O=S(=O)(NCF)c1c[c]ccc1,132.3
C-H,N#Cc1[c]c(S(=O)(=O)NCF)ccc1 + [H],116.2
C-H,N#Cc1[c]ccc(S(=O)(=O)NCF)c1 + [H],115.0
C-H,N#Cc1cc[c]c(S(=O)(=O)NCF)c1 + [H],114.9
C-H,N#Cc1c[c]cc(S(=O)(=O)NCF)c1 + [H],114.0
C-F,[CH2]NS(=O)(=O)c1cccc(C#N)c1 + [F],111.8
N-H,N#Cc1cccc(S(=O)(=O)[N]CF)c1 + [H],105.8
C-H,N#Cc1cccc(S(=O)(=O)N[CH]F)c1 + [H],100.4
C-N,N#Cc1cccc(S([NH])(=O)=O)c1 + [CH2]F,95.7
C-S,N#Cc1c[c]ccc1 + O=[S](=O)NCF,84.6
N-S,N#Cc1cccc([S](=O)=O)c1 + [NH]CF,74.8

N#Cc1cccc(S(=O)(=O)NCO)c1

bond,radicals formed,enthalpy of homolysis (kcal/mol)
C-C,[C]#N + O=S(=O)(NCO)c1c[c]ccc1,132.1
C-H,N#Cc1[c]c(S(=O)(=O)NCO)ccc1 + [H],116.2
C-H,N#Cc1cc[c]c(S(=O)(=O)NCO)c1 + [H],115.1
C-H,N#Cc1[c]ccc(S(=O)(=O)NCO)c1 + [H],115.0
C-H,N#Cc1c[c]cc(S(=O)(=O)NCO)c1 + [H],114.0
O-H,N#Cc1cccc(S(=O)(=O)NC[O])c1 + [H],107.6
N-H,N#Cc1cccc(S(=O)(=O)[N]CO)c1 + [H],105.3
C-H,N#Cc1cccc(S(=O)(=O)N[CH]O)c1 + [H],95.3
C-O,[CH2]NS(=O)(=O)c1cccc(C#N)c1 + [OH],95.0
C-N,N#Cc1cccc(S([NH])(=O)=O)c1 + [CH2]O,92.4
C-S,N#Cc1c[c]ccc1 + O=[S](=O)NCO,85.6
N-S,N#Cc1cccc([S](=O)=O)c1 + [NH]CO,76.4